**Tautomers, calculated (gas phase, 298.15 K, machine-learned potential, ±0.5 kcal/mol)**

tautomer A	tautomer B	ΔH (A to B) (kcal/mol)	ΔG (A to B) (kcal/mol)	B at equilibrium (%)
CSC=C(O)N(C)CS(C)(=O)=O	CSCC(=O)N(C)CS(C)(=O)=O	-17.7	-18.0	>99
CSC=C(O)N(C)CSC	CSCC(=O)N(C)CSC	-19.8	-20.0	>99